## Geometry and vibrations of FC(F)n1cnnc1OC(F)(F)F, C4H2F5N3O (computed, isolated molecules, Å, at the energy minimum)

Frequencies (harmonic, cm-1): 15, 24, 70, 105, 109, 176, 272, 296, 374, 442, 471, 496, 556, 620, 625, 667, 696, 717, 792, 837, 854, 927, 996, 1034, 1124, 1138, 1216, 1229, 1245, 1283, 1304, 1379, 1389, 1460, 1494, 1550, 1616, 3158, 3287
Zero-point energy: 2.234 eV
Entropy at 298.15 K (vibrations below 60 cm^-1 counted as 60): 439.7 J/(mol K)
Rotational constants (GHz): 1.391, 0.512, 0.430

15
FC(F)n1cnnc1OC(F)(F)F
F -1.980 -0.956 -2.000
F -0.214 3.028 1.686
F 1.556 2.663 0.528
N 1.759 -0.187 0.063
H -2.111 0.047 -0.277
N -0.265 -0.845 -0.529
F 1.201 1.545 2.327
C 0.631 2.103 1.279
O -0.123 1.196 0.569
N 1.857 -1.422 -0.581
F -2.195 -1.939 -0.087
C 0.505 0.108 0.071
H 0.394 -2.694 -1.434
C 0.661 -1.789 -0.920
C -1.676 -0.857 -0.694